# Proton affinities of ClN1C=CC=CC1, calculated (isolated molecules, 298.15 K, ±1.8 kJ/mol)

ion formed	atom	proton affinity (kJ/mol)
Cl[NH+]1C=CC=CC1	N	865.1